Tautomers, calculated (isolated molecules, 298.15 K, ±3 kJ/mol)

tautomer A,tautomer B,ΔH (A to B) (kJ/mol),ΔG (A to B) (kJ/mol),B at equilibrium (%)
CS(=O)(=O)c1ccc2c(C(=N)O)c[nH]c2c1,CS(=O)(=O)c1ccc2c(C(N)=O)c[nH]c2c1,-47.1,-47.6,>99
CS(=O)(=O)c1ccc2c(c1)N=CC2C(N)=O,CS(=O)(=O)c1ccc2c(C(N)=O)c[nH]c2c1,-58.9,-57.6,>99
CS(=O)(=O)c1ccc2c(c1)N=CC2=C(N)O,CS(=O)(=O)c1ccc2c(C(N)=O)c[nH]c2c1,-91.5,-90.5,>99
CS(=O)(=O)c1ccc2c(c1)N=CC2C(=N)O,CS(=O)(=O)c1ccc2c(C(N)=O)c[nH]c2c1,-109.7,-110.0,>99